# Isomers (calculated, isolated molecules, 298.15 K)

## C9H11BO2 (±0.2 kcal/mol)

{"isomer": "OB(O)/C=C/Cc1ccccc1", "enthalpy_above_the_lowest_of_these_kcal_per_mol": 0.0}
{"isomer": "OB(O)/C=C\\Cc1ccccc1", "enthalpy_above_the_lowest_of_these_kcal_per_mol": 1.8}

## C9H16N2OS (±0.6 kcal/mol)

{"isomer": "NC(=O)[C@@H]1CSCN[C@@H]2CCC[C@H]21", "enthalpy_above_the_lowest_of_these_kcal_per_mol": 0.0}
{"isomer": "CCOCC(C)(C)c1nsc(C)n1", "enthalpy_above_the_lowest_of_these_kcal_per_mol": 11.1}
{"isomer": "C=C[C@@H](S/C=C\\NC(C)=O)N(C)C", "enthalpy_above_the_lowest_of_these_kcal_per_mol": 36.3}
{"isomer": "C=C[C@@H](NC(C)=O)S/C=C/N(C)C", "enthalpy_above_the_lowest_of_these_kcal_per_mol": 37.2}
{"isomer": "C=CN(C)C[C@@H]1CO[C@@H]2N[C@@H]2SC1", "enthalpy_above_the_lowest_of_these_kcal_per_mol": 70.4}

## C12H14F3NS (±0.3 kcal/mol)

{"isomer": "CSCN(C)/C=C/c1ccc(C(F)(F)F)cc1", "enthalpy_above_the_lowest_of_these_kcal_per_mol": 0.0}
{"isomer": "CSCN(C)/C=C\\c1ccc(C(F)(F)F)cc1", "enthalpy_above_the_lowest_of_these_kcal_per_mol": 4.6}

## C12H12N4O4 (±0.9 kcal/mol)

{"isomer": "O=C(OCNO)c1cccc(CC(=O)c2ncn[nH]2)c1", "enthalpy_above_the_lowest_of_these_kcal_per_mol": 0.0}
{"isomer": "O=C(Oc1cncnc1NO)c1coc2c1CNCC2", "enthalpy_above_the_lowest_of_these_kcal_per_mol": 17.6}

## C17H20N4O2 (±0.3 kcal/mol)

{"isomer": "CO[C@@H]1C[C@@H](C#CCc2nnon2)[C@@H](NCc2ccccc2)C1", "enthalpy_above_the_lowest_of_these_kcal_per_mol": 0.0}
{"isomer": "CO[C@H]1C[C@@H](C#CCc2nnon2)[C@H](NCc2ccccc2)C1", "enthalpy_above_the_lowest_of_these_kcal_per_mol": 0.5}
{"isomer": "CO[C@@H]1C[C@@H](C#CCc2nnon2)[C@H](NCc2ccccc2)C1", "enthalpy_above_the_lowest_of_these_kcal_per_mol": 0.6}
{"isomer": "CO[C@@H]1C[C@H](C#CCc2nnon2)[C@H](NCc2ccccc2)C1", "enthalpy_above_the_lowest_of_these_kcal_per_mol": 1.0}

## C7H12N4O2 (±0.6 kcal/mol)

{"isomer": "NC(=O)Cc1ncnn1CCCO", "enthalpy_above_the_lowest_of_these_kcal_per_mol": 0.0}
{"isomer": "CCC(C)(C)NC(=O)c1nnno1", "enthalpy_above_the_lowest_of_these_kcal_per_mol": 49.2}
{"isomer": "CC(C)[C@@H](O)Cn1nnnc1C=O", "enthalpy_above_the_lowest_of_these_kcal_per_mol": 50.5}
{"isomer": "ON[C@@H]1CCCc2c(n[nH]c2O)N1", "enthalpy_above_the_lowest_of_these_kcal_per_mol": 59.6}
{"isomer": "OCCc1nncn1CN[C@@H]1CO1", "enthalpy_above_the_lowest_of_these_kcal_per_mol": 60.6}